Bond strengths, calculated (gas phase, 298.15 K, some bonds left out, ±0.5 kcal/mol):

O=[N+]([O-])C1COC(O)C1

bond: radicals formed; bond dissociation enthalpy (kcal/mol)
C-N: O=[N+][O-] + OC1C[CH]CO1; 59.8
C-H: O=[N+]([O-])C1[CH]OC(O)C1 + hydrogen atom, [H]; 92.1
C-H: O=[N+]([O-])[C]1COC(O)C1 + hydrogen atom, [H]; 94.8
C-H: O=[N+]([O-])C1CO[C](O)C1 + hydrogen atom, [H]; 98.3
C-O: O=[N+]([O-])C1C[CH]OC1 + hydroxyl radical, [OH]; 99.5
C-H: O=[N+]([O-])C1[CH]C(O)OC1 + hydrogen atom, [H]; 100.9
O-H: [O]C1CC([N+](=O)[O-])CO1 + hydrogen atom, [H]; 106.9

O=[N+]([O-])NC1CCCO1

N-N: O=[N+][O-] + [NH]C1CCCO1; 50.2
C-N: [NH][N+](=O)[O-] + [CH]1CCCO1; 90.1
C-H: O=[N+]([O-])N[C]1CCCO1 + hydrogen atom, [H]; 93.4
C-H: O=[N+]([O-])NC1CC[CH]O1 + hydrogen atom, [H]; 95.0
C-H: O=[N+]([O-])NC1C[CH]CO1 + hydrogen atom, [H]; 98.6
C-H: O=[N+]([O-])NC1[CH]CCO1 + hydrogen atom, [H]; 99.1
N-H: O=[N+]([O-])[N]C1CCCO1 + hydrogen atom, [H]; 101.7

O=[N+]([O-])OC1CCCO1

N-O: O=[N+][O-] + [O]C1CCCO1; 39.9
C-O: [O][N+](=O)[O-] + [CH]1CCCO1; 85.2
C-H: O=[N+]([O-])OC1CC[CH]O1 + hydrogen atom, [H]; 95.8
C-H: O=[N+]([O-])OC1C[CH]CO1 + hydrogen atom, [H]; 98.7
C-H: O=[N+]([O-])OC1[CH]CCO1 + hydrogen atom, [H]; 99.3